**Calculated tautomeric equilibria (gas phase, 298.15 K, ±0.5 kcal/mol)**

| tautomer A | tautomer B | ΔH (A to B) (kcal/mol) | ΔG (A to B) (kcal/mol) |
| --- | --- | --- | --- |
| C=C(C)C(O)=CC(=O)S(C)=O | C=C(C)C(=O)CC(=O)S(C)=O | 2.7 | 2.1 |
| C=C(C)C(=O)C=C(O)S(C)=O | C=C(C)C(=O)CC(=O)S(C)=O | -0.2 | -0.7 |